**Effects of one substituent, calculated (gas phase, 298.15 K, from a machine-learned potential, ±0.02 eV)**

Bond dissociation enthalpy:

substituent: molecule; product; bond dissociation enthalpy (eV)
- methylthio: CSC(O)(C#N)C[N+](=O)[O-]; CSC([O])(C#N)C[N+](=O)[O-] + [H]; 4.556
- acetyl: CC(=O)C(O)(C#N)C[N+](=O)[O-]; CC(=O)C([O])(C#N)C[N+](=O)[O-] + [H]; 4.679
- amino: N#CC(N)(O)C[N+](=O)[O-]; N#CC(N)([O])C[N+](=O)[O-] + [H]; 4.700
- H: N#CC(O)C[N+](=O)[O-]; N#CC([O])C[N+](=O)[O-] + [H]; 4.798
- vinyl: C=CC(O)(C#N)C[N+](=O)[O-]; C=CC([O])(C#N)C[N+](=O)[O-] + [H]; 4.836
- 4-methylphenyl: Cc1ccc(C(O)(C#N)C[N+](=O)[O-])cc1; Cc1ccc(C([O])(C#N)C[N+](=O)[O-])cc1 + [H]; 4.838
- methyl: CC(O)(C#N)C[N+](=O)[O-]; CC([O])(C#N)C[N+](=O)[O-] + [H]; 4.862

substituent: molecule; product; bond dissociation enthalpy (eV)
- dimethylamino: CN(C)c1cccc2cc(F)[nH]c12; CN(C)c1c[c]cc2cc(F)[nH]c12 + [H]; 4.882
- methoxy: COc1cccc2cc(F)[nH]c12; COc1c[c]cc2cc(F)[nH]c12 + [H]; 4.891
- isopropyl: CC(C)c1cccc2cc(F)[nH]c12; CC(C)c1c[c]cc2cc(F)[nH]c12 + [H]; 4.891
- amino: Nc1cccc2cc(F)[nH]c12; Nc1c[c]cc2cc(F)[nH]c12 + [H]; 4.892
- tert-butyl: CC(C)(C)c1cccc2cc(F)[nH]c12; CC(C)(C)c1c[c]cc2cc(F)[nH]c12 + [H]; 4.893
- cyclopropyl: Fc1cc2cccc(C3CC3)c2[nH]1; Fc1cc2c[c]cc(C3CC3)c2[nH]1 + [H]; 4.895
- ethyl: CCc1cccc2cc(F)[nH]c12; CCc1c[c]cc2cc(F)[nH]c12 + [H]; 4.896
- methyl: Cc1cccc2cc(F)[nH]c12; Cc1c[c]cc2cc(F)[nH]c12 + [H]; 4.897
- aminomethyl: NCc1cccc2cc(F)[nH]c12; NCc1c[c]cc2cc(F)[nH]c12 + [H]; 4.898
- methylthio: CSc1cccc2cc(F)[nH]c12; CSc1c[c]cc2cc(F)[nH]c12 + [H]; 4.898
- benzyl: Fc1cc2cccc(Cc3ccccc3)c2[nH]1; Fc1cc2c[c]cc(Cc3ccccc3)c2[nH]1 + [H]; 4.898
- hydroxy: Oc1cccc2cc(F)[nH]c12; Oc1c[c]cc2cc(F)[nH]c12 + [H]; 4.900
- phenyl: Fc1cc2cccc(-c3ccccc3)c2[nH]1; Fc1cc2c[c]cc(-c3ccccc3)c2[nH]1 + [H]; 4.901
- H: Fc1cc2ccccc2[nH]1; Fc1cc2c[c]ccc2[nH]1 + [H]; 4.902
- hydroxymethyl: OCc1cccc2cc(F)[nH]c12; OCc1c[c]cc2cc(F)[nH]c12 + [H]; 4.902
- mercapto: Fc1cc2cccc(S)c2[nH]1; Fc1cc2c[c]cc(S)c2[nH]1 + [H]; 4.903
- vinyl: C=Cc1cccc2cc(F)[nH]c12; C=Cc1c[c]cc2cc(F)[nH]c12 + [H]; 4.905
- bromo: Fc1cc2cccc(Br)c2[nH]1; Fc1cc2c[c]cc(Br)c2[nH]1 + [H]; 4.906
- chloro: Fc1cc2cccc(Cl)c2[nH]1; Fc1cc2c[c]cc(Cl)c2[nH]1 + [H]; 4.910
- ethynyl: C#Cc1cccc2cc(F)[nH]c12; C#Cc1c[c]cc2cc(F)[nH]c12 + [H]; 4.911
- carbamoyl: NC(=O)c1cccc2cc(F)[nH]c12; NC(=O)c1c[c]cc2cc(F)[nH]c12 + [H]; 4.912
- acetyl: CC(=O)c1cccc2cc(F)[nH]c12; CC(=O)c1c[c]cc2cc(F)[nH]c12 + [H]; 4.913
- fluoro: Fc1cc2cccc(F)c2[nH]1; Fc1cc2c[c]cc(F)c2[nH]1 + [H]; 4.913
- methoxycarbonyl: COC(=O)c1cccc2cc(F)[nH]c12; COC(=O)c1c[c]cc2cc(F)[nH]c12 + [H]; 4.915
- acetamido: CC(=O)Nc1cccc2cc(F)[nH]c12; CC(=O)Nc1c[c]cc2cc(F)[nH]c12 + [H]; 4.915
- acetoxy: CC(=O)Oc1cccc2cc(F)[nH]c12; CC(=O)Oc1c[c]cc2cc(F)[nH]c12 + [H]; 4.917
- carboxy: O=C(O)c1cccc2cc(F)[nH]c12; O=C(O)c1c[c]cc2cc(F)[nH]c12 + [H]; 4.919
- formyl: O=Cc1cccc2cc(F)[nH]c12; O=Cc1c[c]cc2cc(F)[nH]c12 + [H]; 4.920
- methylsulfonyl: CS(=O)(=O)c1cccc2cc(F)[nH]c12; CS(=O)(=O)c1c[c]cc2cc(F)[nH]c12 + [H]; 4.926
- cyano: N#Cc1cccc2cc(F)[nH]c12; N#Cc1c[c]cc2cc(F)[nH]c12 + [H]; 4.930
- trifluoromethyl: Fc1cc2cccc(C(F)(F)F)c2[nH]1; Fc1cc2c[c]cc(C(F)(F)F)c2[nH]1 + [H]; 4.931
- nitro: O=[N+]([O-])c1cccc2cc(F)[nH]c12; O=[N+]([O-])c1c[c]cc2cc(F)[nH]c12 + [H]; 4.938

Hydrolysis of the C(=O)-N bond with O:

substituent: molecule; product; reaction enthalpy (eV)
- H: CC(=O)Nc1cccc(Br)c1; CC(=O)O + Nc1cccc(Br)c1; 0.037
- methyl: CCC(=O)Nc1cccc(Br)c1; CCC(=O)O + Nc1cccc(Br)c1; 0.041
- ethyl: CCCC(=O)Nc1cccc(Br)c1; CCCC(=O)O + Nc1cccc(Br)c1; 0.057
- isopropyl: CC(C)CC(=O)Nc1cccc(Br)c1; CC(C)CC(=O)O + Nc1cccc(Br)c1; 0.064
- hydroxymethyl: O=C(CCO)Nc1cccc(Br)c1; Nc1cccc(Br)c1 + O=C(O)CCO; 0.068
- tert-butyl: CC(C)(C)CC(=O)Nc1cccc(Br)c1; CC(C)(C)CC(=O)O + Nc1cccc(Br)c1; 0.072
- hydroxy: O=C(CO)Nc1cccc(Br)c1; Nc1cccc(Br)c1 + O=C(O)CO; 0.099
- cyclopropyl: O=C(CC1CC1)Nc1cccc(Br)c1; Nc1cccc(Br)c1 + O=C(O)CC1CC1; 0.108
- vinyl: C=CCC(=O)Nc1cccc(Br)c1; C=CCC(=O)O + Nc1cccc(Br)c1; 0.113
- trifluoromethyl: O=C(CC(F)(F)F)Nc1cccc(Br)c1; Nc1cccc(Br)c1 + O=C(O)CC(F)(F)F; 0.113
- acetoxy: CC(=O)OCC(=O)Nc1cccc(Br)c1; CC(=O)OCC(=O)O + Nc1cccc(Br)c1; 0.133
- benzyl: O=C(CCc1ccccc1)Nc1cccc(Br)c1; Nc1cccc(Br)c1 + O=C(O)CCc1ccccc1; 0.144
- aminomethyl: NCCC(=O)Nc1cccc(Br)c1; NCCC(=O)O + Nc1cccc(Br)c1; 0.152
- amino: NCC(=O)Nc1cccc(Br)c1; NCC(=O)O + Nc1cccc(Br)c1; 0.168
- phenyl: O=C(Cc1ccccc1)Nc1cccc(Br)c1; Nc1cccc(Br)c1 + O=C(O)Cc1ccccc1; 0.170
- formyl: O=CCC(=O)Nc1cccc(Br)c1; Nc1cccc(Br)c1 + O=CCC(=O)O; 0.183
- mercapto: O=C(CS)Nc1cccc(Br)c1; Nc1cccc(Br)c1 + O=C(O)CS; 0.183
- acetyl: CC(=O)CC(=O)Nc1cccc(Br)c1; CC(=O)CC(=O)O + Nc1cccc(Br)c1; 0.200
- methylthio: CSCC(=O)Nc1cccc(Br)c1; CSCC(=O)O + Nc1cccc(Br)c1; 0.202
- cyano: N#CCC(=O)Nc1cccc(Br)c1; N#CCC(=O)O + Nc1cccc(Br)c1; 0.203
- nitro: O=C(C[N+](=O)[O-])Nc1cccc(Br)c1; Nc1cccc(Br)c1 + O=C(O)C[N+](=O)[O-]; 0.205
- methoxycarbonyl: COC(=O)CC(=O)Nc1cccc(Br)c1; COC(=O)CC(=O)O + Nc1cccc(Br)c1; 0.208
- carboxy: O=C(O)CC(=O)Nc1cccc(Br)c1; Nc1cccc(Br)c1 + O=C(O)CC(=O)O; 0.212
- ethynyl: C#CCC(=O)Nc1cccc(Br)c1; C#CCC(=O)O + Nc1cccc(Br)c1; 0.215
- dimethylamino: CN(C)CC(=O)Nc1cccc(Br)c1; CN(C)CC(=O)O + Nc1cccc(Br)c1; 0.217
- bromo: O=C(CBr)Nc1cccc(Br)c1; Nc1cccc(Br)c1 + O=C(O)CBr; 0.224
- chloro: O=C(CCl)Nc1cccc(Br)c1; Nc1cccc(Br)c1 + O=C(O)CCl; 0.228
- methoxy: COCC(=O)Nc1cccc(Br)c1; COCC(=O)O + Nc1cccc(Br)c1; 0.241
- methylsulfonyl: CS(=O)(=O)CC(=O)Nc1cccc(Br)c1; CS(=O)(=O)CC(=O)O + Nc1cccc(Br)c1; 0.243
- fluoro: O=C(CF)Nc1cccc(Br)c1; Nc1cccc(Br)c1 + O=C(O)CF; 0.244